Computed positions (Å), relaxed positions (Å), forces (eV/Å, ±0.009) and work on the way back, half of force times distance (eV), distorted molecules. Atoms in the order of the SMILES, hydrogens last

O=CCC(=O)Br

atom x y z x0 y0 z0 Fx Fy Fz work
O1 2.02 -1.31 0.08 1.97 -1.36 0.10 -1.87 0.42 -1.45 0.02
C2 0.98 -0.88 -0.46 0.99 -0.88 -0.40 2.23 0.45 3.67 0.12
C3 0.31 0.32 0.24 0.31 0.34 0.19 -1.47 1.33 -5.35 0.15
C4 -1.23 0.36 0.09 -1.19 0.27 0.08 1.61 -3.55 -0.98 0.20
O5 -1.78 -0.57 -0.47 -1.82 -0.58 -0.45 -0.09 1.42 0.44 0.00
Br6 -2.11 1.73 0.93 -2.06 1.78 0.95 -0.72 1.20 0.57 0.02
H7 0.58 -1.28 -1.35 0.56 -1.28 -1.33 -0.51 -0.39 -1.07 -0.01
H8 0.59 0.46 1.21 0.61 0.48 1.22 1.09 0.39 2.59 0.03
H9 0.63 1.22 -0.45 0.63 1.23 -0.36 -0.26 -1.26 1.56 0.06

Sum of the work: 0.59 eV. Energy above the relaxed shape: 0.58 eV

CN(C)[C@H]1CC[C@H]1c1ccc(C(F)(F)F)cc1

atom x y z x0 y0 z0 Fx Fy Fz work
C1 -0.98 -1.61 2.89 -1.03 -1.59 2.89 -4.51 2.02 -1.10 0.13
N2 -0.87 -0.69 1.71 -0.87 -0.73 1.73 0.38 -1.85 1.63 0.05
C3 -2.19 -0.22 1.32 -2.16 -0.24 1.29 0.62 -0.98 -1.51 0.04
C4 0.01 0.37 2.10 0.01 0.37 2.05 0.64 0.34 -1.90 0.05
C5 1.48 0.03 2.44 1.46 0.02 2.41 -0.65 0.32 -0.72 0.02
C6 1.96 1.22 1.56 1.93 1.19 1.52 -0.47 -2.74 -2.39 0.10
C7 0.50 1.29 0.92 0.51 1.29 0.89 0.81 0.31 0.03 0.00
C8 0.40 0.78 -0.50 0.39 0.77 -0.51 0.02 -1.26 -0.48 0.01
C9 -0.18 1.56 -1.53 -0.19 1.57 -1.49 0.14 1.45 2.90 0.06
C10 -0.31 1.13 -2.80 -0.31 1.13 -2.81 -0.01 -0.10 -1.79 0.01
C11 0.18 -0.11 -3.15 0.16 -0.13 -3.15 -0.37 -0.48 -1.28 0.01
C12 0.07 -0.66 -4.57 0.04 -0.64 -4.55 -1.28 0.46 1.04 0.03
F13 -0.76 -1.74 -4.64 -0.76 -1.72 -4.62 0.53 0.50 0.07 0.01
F14 -0.45 0.27 -5.39 -0.46 0.27 -5.39 0.34 -0.28 -0.08 0.00
F15 1.24 -1.04 -5.04 1.23 -1.02 -5.04 0.39 -0.10 -0.36 0.00
C16 0.73 -0.92 -2.19 0.74 -0.95 -2.18 0.58 -1.64 0.21 0.03
C17 0.84 -0.53 -0.88 0.86 -0.50 -0.88 -0.37 1.95 0.17 0.03
H18 -1.51 -1.05 3.74 -1.50 -1.07 3.73 0.77 -0.58 -0.68 0.01
H19 -1.66 -2.42 2.62 -1.65 -2.44 2.62 0.42 0.11 0.07 0.00
H20 -0.09 -1.97 3.21 -0.06 -1.97 3.21 2.81 -0.97 0.79 0.04
H21 -2.81 -1.08 1.01 -2.80 -1.08 1.03 0.24 0.28 0.38 0.01
H22 -2.05 0.36 0.42 -2.04 0.39 0.41 -0.15 0.34 -0.01 0.00
H23 -2.69 0.35 2.06 -2.66 0.35 2.07 -0.51 0.62 0.92 0.00
H24 -0.45 1.00 2.82 -0.44 1.01 2.84 -0.40 0.76 1.12 0.01
H25 1.76 0.05 3.47 1.74 0.06 3.46 0.16 -0.13 0.66 -0.01
H26 1.72 -0.93 1.98 1.74 -0.95 2.00 0.25 -0.05 0.07 0.00
H27 2.75 0.95 0.80 2.74 0.98 0.82 -0.75 0.47 0.93 0.02
H28 2.22 2.07 2.08 2.19 2.08 2.09 0.48 1.68 1.03 0.01
H29 0.08 2.28 0.93 0.08 2.29 0.92 -0.17 0.21 0.08 0.00
H30 -0.52 2.59 -1.24 -0.55 2.55 -1.23 0.20 -0.91 -0.36 0.01
H31 -0.73 1.77 -3.56 -0.76 1.76 -3.56 -0.10 0.01 0.01 0.00
H32 1.07 -1.93 -2.47 1.11 -1.93 -2.46 -0.14 0.65 0.13 0.00
H33 1.29 -1.17 -0.16 1.30 -1.15 -0.14 0.13 -0.40 0.40 0.00

Sum of the work: 0.68 eV. Energy above the relaxed shape: 0.65 eV